Vibrations (calculated, isolated molecules, harmonic):

C[S@](=O)c1c[nH]c2ccccc12, C9H9NOS:

Frequencies (harmonic, cm-1): 56, 92, 120, 210, 223, 231, 268, 322, 375, 424, 427, 447, 511, 572, 586, 621, 653, 693, 752, 767, 777, 847, 857, 890, 946, 948, 974, 986, 1017, 1032, 1102, 1108, 1146, 1170, 1228, 1268, 1308, 1328, 1359, 1366, 1448, 1452, 1468, 1491, 1527, 1560, 1621, 1667, 3040, 3148, 3158, 3180, 3187, 3198, 3209, 3273, 3687
Zero-point energy: 4.421 eV
Entropy at 298.15 K (vibrations below 60 cm^-1 counted as 60): 422.0 J/(mol K)
Rotational constants (GHz): 1.820, 0.579, 0.466

CSc1c[nH]c2ccccc12, C9H9NS:

Frequencies (harmonic, cm-1): 56, 94, 145, 182, 211, 220, 340, 408, 429, 437, 465, 561, 586, 626, 657, 724, 752, 771, 775, 825, 859, 889, 949, 974, 986, 991, 1027, 1030, 1107, 1142, 1166, 1228, 1261, 1306, 1348, 1352, 1371, 1444, 1472, 1489, 1491, 1528, 1554, 1624, 1667, 3047, 3143, 3145, 3180, 3186, 3196, 3207, 3263, 3690
Zero-point energy: 4.313 eV
Entropy at 298.15 K (vibrations below 60 cm^-1 counted as 60): 408.0 J/(mol K)
Rotational constants (GHz): 1.869, 0.734, 0.566

ClCc1c[nH]c2ccccc12, C9H8ClN:

Frequencies (harmonic, cm-1): 50, 88, 186, 222, 231, 346, 410, 428, 456, 537, 577, 589, 629, 711, 743, 752, 769, 778, 822, 858, 891, 926, 948, 986, 1031, 1090, 1112, 1148, 1165, 1185, 1257, 1278, 1294, 1337, 1372, 1391, 1458, 1490, 1494, 1530, 1603, 1629, 1672, 3091, 3154, 3181, 3187, 3197, 3208, 3254, 3693
Zero-point energy: 4.056 eV
Entropy at 298.15 K (vibrations below 60 cm^-1 counted as 60): 395.1 J/(mol K)
Rotational constants (GHz): 1.767, 0.695, 0.529

Clc1ccc(-c2c[nH]c3ccccc23)cc1, C14H10ClN:

Frequencies (harmonic, cm-1): 44, 60, 72, 146, 204, 219, 250, 281, 330, 365, 417, 418, 430, 482, 493, 524, 580, 586, 630, 643, 653, 727, 751, 753, 772, 780, 813, 841, 853, 859, 891, 950, 965, 979, 982, 988, 1034, 1035, 1112, 1118, 1121, 1133, 1163, 1173, 1196, 1262, 1283, 1292, 1322, 1343, 1363, 1383, 1428, 1458, 1492, 1524, 1530, 1596, 1609, 1626, 1651, 1670, 3181, 3185, 3188, 3193, 3199, 3208, 3211, 3212, 3255, 3693
Zero-point energy: 5.466 eV
Entropy at 298.15 K (vibrations below 60 cm^-1 counted as 60): 463.2 J/(mol K)
Rotational constants (GHz): 1.432, 0.218, 0.193